# Acidities (calculated, isolated molecules, 298.15 K, machine-learned potential, ±3 kJ/mol)

## CC(=O)c1nc(F)co1

ion formed             atom  deprotonation enthalpy (kJ/mol)
[CH2-]C(=O)c1nc(F)co1  C     1482

## CC(C)(C)C1CCCC(COc2ccncn2)C(S(N)(=O)=O)C1

ion formed                                     atom  deprotonation enthalpy (kJ/mol)
CC(C)(C)C1CCCC(COc2ccncn2)C(S([NH-])(=O)=O)C1  N     1416
CC(C)(C)C1CCCC(COc2ccncn2)[C-](S(N)(=O)=O)C1   C     1501

## O=C(O)CCC(=S)OCc1ccc(Cl)cc1

ion formed                       atom  deprotonation enthalpy (kJ/mol)
O=C([O-])CCC(=S)OCc1ccc(Cl)cc1   O     1392
O=C(O)[CH-]CC(=S)OCc1ccc(Cl)cc1  C     1477

## CC(=O)C1CCN(c2ccccc2)C(=O)C1

ion formed                         atom  deprotonation enthalpy (kJ/mol)
[CH2-]C(=O)C1CCN(c2ccccc2)C(=O)C1  C     1489
CC(=O)[C-]1CCN(c2ccccc2)C(=O)C1    C     1492
CC(=O)C1[CH-]C(=O)N(c2ccccc2)CC1   C     1502